## Torsional profiles, calculated (gas phase, the rest relaxed at each angle, atoms numbered as in the SMILES, hydrogens last, ±0.004 eV)

### CSc1cccc2ccccc12

| C1-S2-C3-C4 angle (degrees) | relative energy (eV) |
| --- | --- |
| -150 | 0.204 |
| -120 | 0.048 |
| -90 | 0.043 |
| -60 | 0.070 |
| -30 | 0.037 |
| 0 | 0.000 |
| 30 | 0.037 |
| 60 | 0.070 |
| 90 | 0.043 |
| 120 | 0.048 |
| 150 | 0.204 |
| 180 | 0.342 |

### Oc1ccn[nH]1

| H7-O1-C2-C3 angle (degrees) | relative energy (eV) |
| --- | --- |
| -150 | 0.112 |
| -120 | 0.101 |
| -90 | 0.082 |
| -60 | 0.051 |
| -30 | 0.015 |
| 0 | 0.000 |
| 30 | 0.015 |
| 60 | 0.051 |
| 90 | 0.082 |
| 120 | 0.101 |
| 150 | 0.112 |
| 180 | 0.120 |